Conformers of CC(C)[C@H]1CC[C@@H](C(C)(C)C)C[C@@H]1C(=O)Oc1cc(CN)c(F)s1 (computed, isolated molecules, atoms numbered as in the SMILES, hydrogens last, ±0.4 kJ/mol):

| conformer | shape | ΔE (kJ/mol) |
| --- | --- | --- |
| 1 | C1-C2-C4-C5 59°; C6-C7-C8-C9 -172°; C12-C13-C14-O15 -143°; C13-C14-O16-C17 -180°; C14-O16-C17-C18 178°; C2 on C4 axial; C8 on C7 equatorial; C14 on C13 axial | 0.00 |
| 2 | C1-C2-C4-C5 -170°; C6-C7-C8-C9 -51°; C12-C13-C14-O15 -138°; C13-C14-O16-C17 -176°; C14-O16-C17-C18 -41°; C2 on C4 axial; C8 on C7 equatorial; C14 on C13 axial | 6.59 |
| 3 | C1-C2-C4-C5 -176°; C6-C7-C8-C9 -49°; C12-C13-C14-O15 -93°; C13-C14-O16-C17 -174°; C14-O16-C17-C18 176° | 8.88 |
| 4 | C1-C2-C4-C5 -49°; C6-C7-C8-C9 72°; C12-C13-C14-O15 -95°; C13-C14-O16-C17 -172°; C14-O16-C17-C18 -63° | 16.68 |
| 5 | C1-C2-C4-C5 75°; C6-C7-C8-C9 -171°; C12-C13-C14-O15 -120°; C13-C14-O16-C17 -178°; C14-O16-C17-C18 -135°; C2 on C4 axial; C8 on C7 equatorial; C14 on C13 axial | 17.83 |